Computed positions (Å), relaxed molecules. Atoms in the order of the SMILES, hydrogens last

## CS[SiH2]CC(F)F

15
CS[SiH2]CC(F)F
C 2.095 1.028 -0.688
S 0.624 0.890 -1.754
Si -0.876 1.038 -0.262
C -0.806 -0.418 0.923
C -0.890 -1.758 0.255
F -2.077 -1.880 -0.403
F -0.854 -2.760 1.179
H 2.065 1.948 -0.110
H 2.181 0.174 -0.022
H 2.958 1.050 -1.346
H -0.668 2.261 0.539
H -2.161 1.090 -0.975
H 0.127 -0.375 1.488
H -1.625 -0.343 1.642
H -0.094 -1.946 -0.466

## C=C[C@@H]([SiH3])S/C=C\C(=O)O

20
C=C[C@@H]([SiH3])S/C=C\C(=O)O
C -1.291 0.443 2.086
C -0.451 -0.592 2.084
C 0.124 -1.276 0.877
Si -0.658 -2.991 0.683
S -0.102 -0.415 -0.698
C 0.928 0.950 -0.411
C 1.181 1.951 -1.272
C 0.575 1.987 -2.599
O -0.189 1.157 -3.036
O 0.959 3.067 -3.312
H -1.670 0.837 3.019
H -1.616 0.911 1.169
H -0.152 -1.030 3.031
H 1.195 -1.447 1.025
H -2.053 -2.830 0.235
H 0.106 -3.785 -0.297
H -0.625 -3.656 1.999
H 1.388 0.967 0.568
H 1.845 2.753 -0.990
H 0.508 2.998 -4.163